## Enthalpies of isomers of C7H14N2O (calculated, gas phase, 298.15 K, machine-learned potential, ±0.2 kcal/mol)

| isomer | enthalpy above the lowest of these (kcal/mol) |
| --- | --- |
| CC(=O)N[C@H]1C[N@@]1C(C)C | 2.5 |
| CC(=O)N[C@H]1C[N@]1C(C)C | 0.0 |